## Bond dissociation enthalpy by substituent, calculated (gas phase, 298.15 K, ±0.02 eV)

substituent: molecule; product; bond dissociation enthalpy (eV)
amino: CCc1ccccc1N; CCc1ccc[c]c1N + [H]; 4.896
hydroxy: CCc1ccccc1O; CCc1ccc[c]c1O + [H]; 4.899
ethynyl: C#Cc1ccccc1CC; C#Cc1[c]cccc1CC + [H]; 4.930
methoxy: CCc1ccccc1OC; CCc1ccc[c]c1OC + [H]; 4.866
phenyl: CCc1ccccc1-c1ccccc1; CCc1ccc[c]c1-c1ccccc1 + [H]; 4.890
ethyl: CCc1ccccc1CC; CCc1[c]cccc1CC + [H]; 4.863
cyclopropyl: CCc1ccccc1C1CC1; CCc1ccc[c]c1C1CC1 + [H]; 4.842
tert-butyl: CCc1ccccc1C(C)(C)C; CCc1ccc[c]c1C(C)(C)C + [H]; 4.749
mercapto: CCc1ccccc1S; CCc1ccc[c]c1S + [H]; 4.874
aminomethyl: CCc1ccccc1CN; CCc1ccc[c]c1CN + [H]; 4.862
methyl: CCc1ccccc1C; CCc1ccc[c]c1C + [H]; 4.867
carboxy: CCc1ccccc1C(=O)O; CCc1ccc[c]c1C(=O)O + [H]; 4.905

mercapto: O=C(NC(S)S)c1ccccc1; O=[C]NC(S)S + [c]1ccccc1; 4.456
dimethylamino: CN(C)C(S)NC(=O)c1ccccc1; CN(C)C(S)N[C]=O + [c]1ccccc1; 4.400
benzyl: O=C(NC(S)Cc1ccccc1)c1ccccc1; O=[C]NC(S)Cc1ccccc1 + [c]1ccccc1; 4.437
formyl: O=CC(S)NC(=O)c1ccccc1; O=[C]NC(S)C=O + [c]1ccccc1; 4.472
methylsulfonyl: CS(=O)(=O)C(S)NC(=O)c1ccccc1; CS(=O)(=O)C(S)N[C]=O + [c]1ccccc1; 4.491
cyano: N#CC(S)NC(=O)c1ccccc1; N#CC(S)N[C]=O + [c]1ccccc1; 4.515
acetoxy: CC(=O)OC(S)NC(=O)c1ccccc1; CC(=O)OC(S)N[C]=O + [c]1ccccc1; 4.446
H: O=C(NCS)c1ccccc1; O=[C]NCS + [c]1ccccc1; 4.441
methyl: CC(S)NC(=O)c1ccccc1; CC(S)N[C]=O + [c]1ccccc1; 4.437
methoxy: COC(S)NC(=O)c1ccccc1; COC(S)N[C]=O + [c]1ccccc1; 4.398
acetamido: CC(=O)NC(S)NC(=O)c1ccccc1; CC(=O)NC(S)N[C]=O + [c]1ccccc1; 4.454
trifluoromethyl: O=C(NC(S)C(F)(F)F)c1ccccc1; O=[C]NC(S)C(F)(F)F + [c]1ccccc1; 4.481